# Interaction energies, calculated (isolated molecules, molecules kept rigid in the shapes that they have in contact, zero with the same shapes far apart, ±0.4 kJ/mol)

## [SiH3]/C=C/Br and c1cnc[nH]1, Si···N

| distance (Å) | energy (kJ/mol) |
| --- | --- |
| 3.08 | -12 |
| 3.28 | -22 |
| 3.48 | -24 |
| 3.68 | -23 |
| 3.88 | -20 |
| 4.18 | -16 |
| 4.48 | -12 |
| 4.98 | -8 |
| 5.48 | -5 |
| 6.48 | -2 |
| 7.48 | -1 |
| 9.48 | 0 |

## CC(C)C[P@@H]F and ethane, CC, P···C

| distance (Å) | energy (kJ/mol) |
| --- | --- |
| 3.97 | -4 |
| 4.17 | -8 |
| 4.37 | -8 |
| 4.57 | -8 |
| 4.77 | -7 |
| 5.07 | -5 |
| 5.37 | -4 |
| 5.87 | -2 |
| 6.37 | -1 |
| 7.37 | -1 |
| 8.37 | 0 |
| 10.37 | 0 |

## ammonia, N and acetylene, C#C, N···H

| distance (Å) | energy (kJ/mol) |
| --- | --- |
| 1.88 | -7 |
| 2.08 | -14 |
| 2.28 | -15 |
| 2.48 | -15 |
| 2.68 | -13 |
| 2.98 | -10 |
| 3.28 | -8 |
| 3.78 | -5 |
| 4.28 | -3 |
| 5.28 | -1 |
| 6.28 | -1 |
| 8.28 | 0 |

## C#CC=C=CC and pyridine, c1ccncc1, C···C

| distance (Å) | energy (kJ/mol) |
| --- | --- |
| 3.09 | -13 |
| 3.29 | -18 |
| 3.49 | -19 |
| 3.69 | -19 |
| 3.89 | -17 |
| 4.19 | -14 |
| 4.49 | -11 |
| 4.99 | -8 |
| 5.49 | -5 |
| 6.49 | -2 |
| 7.49 | -1 |
| 9.49 | 0 |